Conformers (computed, isolated molecules, atoms numbered as in the SMILES, hydrogens last, ±0.1 kcal/mol)

CCCO[C@@H](CN)C[C@H]1CCCC[C@@H](SC)C1

| conformer | shape | relative energy (kcal/mol) |
| --- | --- | --- |
| 1 | C1-C2-C3-O4 -61°; C2-C3-O4-C5 175°; C3-O4-C5-C6 86°; O4-C5-C6-N7 61°; C5-C6-N7-H28 -57° | 0.00 |
| 2 | C1-C2-C3-O4 62°; C2-C3-O4-C5 179°; C3-O4-C5-C6 84°; O4-C5-C6-N7 62°; C5-C6-N7-H28 -58° | 0.55 |
| 3 | C1-C2-C3-O4 -61°; C2-C3-O4-C5 176°; C3-O4-C5-C6 88°; O4-C5-C6-N7 -173°; C5-C6-N7-H28 165° | 0.66 |
| 4 | C1-C2-C3-O4 62°; C2-C3-O4-C5 179°; C3-O4-C5-C6 147°; O4-C5-C6-N7 -60°; C5-C6-N7-H28 62° | 2.26 |
| 5 | C1-C2-C3-O4 64°; C2-C3-O4-C5 -178°; C3-O4-C5-C6 79°; O4-C5-C6-N7 59°; C5-C6-N7-H28 -172° | 2.49 |

CCCO[C@@H](CN)C[C@H]1CCCC[C@H](SC)C1

| conformer | shape | relative energy (kcal/mol) |
| --- | --- | --- |
| 1 | C1-C2-C3-O4 -61°; C2-C3-O4-C5 -179°; C3-O4-C5-C6 87°; O4-C5-C6-N7 -169°; C5-C6-N7-H28 -169° | 0.00 |
| 2 | C1-C2-C3-O4 63°; C2-C3-O4-C5 -180°; C3-O4-C5-C6 77°; O4-C5-C6-N7 58°; C5-C6-N7-H28 -53° | 0.24 |
| 3 | C1-C2-C3-O4 -179°; C2-C3-O4-C5 178°; C3-O4-C5-C6 86°; O4-C5-C6-N7 -168°; C5-C6-N7-H28 58° | 0.72 |
| 4 | C1-C2-C3-O4 -65°; C2-C3-O4-C5 173°; C3-O4-C5-C6 152°; O4-C5-C6-N7 64°; C5-C6-N7-H28 -60° | 1.68 |
| 5 | C1-C2-C3-O4 65°; C2-C3-O4-C5 86°; C3-O4-C5-C6 85°; O4-C5-C6-N7 59°; C5-C6-N7-H28 -56° | 1.81 |

CCCO[C@@](N)(F)c1nnc(C(=O)O)o1

| conformer | shape | relative energy (kcal/mol) |
| --- | --- | --- |
| 1 | C1-C2-C3-O4 64°; C2-C3-O4-C5 -166°; C3-O4-C5-N6 -169°; O4-C5-N6-H23 51°; O4-C5-C8-N9 -3° | 0.00 |
| 2 | C1-C2-C3-O4 180°; C2-C3-O4-C5 173°; C3-O4-C5-N6 60°; O4-C5-N6-H23 -170°; O4-C5-C8-N9 144°; hydrogen bond O14-H···N10 2.19 Å | 0.11 |
| 3 | C1-C2-C3-O4 -64°; C2-C3-O4-C5 166°; C3-O4-C5-N6 59°; O4-C5-N6-H23 -169°; O4-C5-C8-N9 145° | 0.18 |
| 4 | C1-C2-C3-O4 -179°; C2-C3-O4-C5 -165°; C3-O4-C5-N6 -170°; O4-C5-N6-H23 173°; O4-C5-C8-N9 -3° | 0.30 |
| 5 | C1-C2-C3-O4 -65°; C2-C3-O4-C5 167°; C3-O4-C5-N6 54°; O4-C5-N6-H23 179°; O4-C5-C8-N9 -10°; hydrogen bond O14-H···N10 2.20 Å | 0.79 |

CCCO[C@@]1(/C=N/O)CCc2cc(C)ccc21

| conformer | shape | relative energy (kcal/mol) |
| --- | --- | --- |
| 1 | C1-C2-C3-O4 -63°; C2-C3-O4-C5 174°; C3-O4-C5-C6 -66°; O4-C5-C6-N7 128°; C6-N7-O8-H26 -180° | 0.00 |
| 2 | C1-C2-C3-O4 180°; C2-C3-O4-C5 178°; C3-O4-C5-C6 -66°; O4-C5-C6-N7 128°; C6-N7-O8-H26 180° | 0.26 |
| 3 | C1-C2-C3-O4 -60°; C2-C3-O4-C5 -159°; C3-O4-C5-C6 177°; O4-C5-C6-N7 130°; C6-N7-O8-H26 179° | 0.81 |
| 4 | C1-C2-C3-O4 -177°; C2-C3-O4-C5 -158°; C3-O4-C5-C6 177°; O4-C5-C6-N7 131°; C6-N7-O8-H26 179° | 0.88 |
| 5 | C1-C2-C3-O4 59°; C2-C3-O4-C5 114°; C3-O4-C5-C6 -64°; O4-C5-C6-N7 120°; C6-N7-O8-H26 -180° | 1.52 |

CCCO[C@@]1(/C=N\O)CCc2cc(C)ccc21

| conformer | shape | relative energy (kcal/mol) |
| --- | --- | --- |
| 1 | C1-C2-C3-O4 63°; C2-C3-O4-C5 180°; C3-O4-C5-C6 177°; O4-C5-C6-N7 -177°; C6-N7-O8-H26 178° | 0.00 |
| 2 | C1-C2-C3-O4 65°; C2-C3-O4-C5 -174°; C3-O4-C5-C6 174°; O4-C5-C6-N7 177°; C6-N7-O8-H26 178° | 0.16 |
| 3 | C1-C2-C3-O4 -61°; C2-C3-O4-C5 -179°; C3-O4-C5-C6 -59°; O4-C5-C6-N7 -38°; C6-N7-O8-H26 8°; hydrogen bond O8-H···O4 1.83 Å | 1.69 |
| 4 | C1-C2-C3-O4 -175°; C2-C3-O4-C5 -73°; C3-O4-C5-C6 86°; O4-C5-C6-N7 -178°; C6-N7-O8-H26 179° | 1.92 |

CCCO[C@@]12CCC[C@@H](/C=N\[C@H]3CN[C@@H](C(C)=O)OC3)[C@@H]1C2

| conformer | shape | relative energy (kcal/mol) |
| --- | --- | --- |
| 1 | C1-C2-C3-O4 67°; C2-C3-O4-C5 -165°; C3-O4-C5-C6 -64°; C8-C9-C10-N11 -159°; C10-N11-C12-C13 132° | 0.00 |
| 2 | C1-C2-C3-O4 -58°; C2-C3-O4-C5 -175°; C3-O4-C5-C6 75°; C8-C9-C10-N11 76°; C10-N11-C12-C13 115° | 0.65 |
| 3 | C1-C2-C3-O4 63°; C2-C3-O4-C5 -173°; C3-O4-C5-C6 -73°; C8-C9-C10-N11 -139°; C10-N11-C12-C13 158° | 2.28 |
| 4 | C1-C2-C3-O4 180°; C2-C3-O4-C5 175°; C3-O4-C5-C6 71°; C8-C9-C10-N11 74°; C10-N11-C12-C13 124° | 2.53 |
| 5 | C1-C2-C3-O4 63°; C2-C3-O4-C5 175°; C3-O4-C5-C6 75°; C8-C9-C10-N11 -150°; C10-N11-C12-C13 100°; hydrogen bond N14-H···O18 2.16 Å | 4.95 |